# Reaction energies, calculated (gas phase, 298.15 K, ±3 kJ/mol)

reaction: type, reaction enthalpy (kJ/mol)
NCBCc1cccs1 + chlorine (ClCl) = NCBC(Cl)c1cccs1 + hydrogen chloride (Cl): chlorination of a saturated carbon, -116
NCBCc1cccs1 + chlorine (ClCl) = NCBCc1cc(Cl)cs1 + hydrogen chloride (Cl): chlorination of the aromatic ring, -114
NCBCc1cccs1 + nitric acid (O[N+](=O)[O-]) = NCBCc1ccc([N+](=O)[O-])s1 + water (O): nitration of the aromatic ring with nitric acid, -113
NCBCc1cccs1 + nitric acid (O[N+](=O)[O-]) = NCBCc1cc([N+](=O)[O-])cs1 + water (O): nitration of the aromatic ring with nitric acid, -124
NCBCc1cccs1 + chlorine (ClCl) = NCBCc1ccc(Cl)s1 + hydrogen chloride (Cl): chlorination of the aromatic ring, -105
NCBCc1cccs1 + methane (C) = CBCN + 2-methylthiophene (Cc1cccs1): exchange of groups with methane, 9
C=CC1CCN(C2CC2)C(=O)C1 + hydrogen ([H][H]) = CCC1CCN(C2CC2)C(=O)C1: hydrogenation of the C=C bond, -126
C=CC1CCN(C2CC2)C(=O)C1 + chlorine (ClCl) = C=CC1CC(=O)N(C2CC2)C(Cl)C1 + hydrogen chloride (Cl): chlorination of a saturated carbon, -141
C=CC1CCN(C2CC2)C(=O)C1 + bromine (BrBr) = O=C1CC(C(Br)CBr)CCN1C1CC1: addition of bromine to the C=C bond, -118
C=CC1CCN(C2CC2)C(=O)C1 + hydrogen bromide (Br) = O=C1CC(CCBr)CCN1C1CC1: addition of hydrogen bromide to the C=C bond, -72
C=CC1CCN(C2CC2)C(=O)C1 + hydrogen chloride (Cl) = CC(Cl)C1CCN(C2CC2)C(=O)C1: addition of hydrogen chloride to the C=C bond, -73
C=CC1CCN(C2CC2)C(=O)C1 + water (O) = O=C1CC(CCO)CCN1C1CC1: addition of water to the C=C bond, -34
C=CC1CCN(C2CC2)C(=O)C1 + hydrogen bromide (Br) = CC(Br)C1CCN(C2CC2)C(=O)C1: addition of hydrogen bromide to the C=C bond, -81
C=CC1CCN(C2CC2)C(=O)C1 + 1,3-butadiene (C=CC=C) = O=C1CC(C2CC=CCC2)CCN1C1CC1: Diels-Alder reaction with 1,3-butadiene, -161
C=CC(O)C=CN + water (O) = C=CC(O)C(O)CN: addition of water to the C=C bond, -41
C=CC(O)C=CN + chlorine (ClCl) = C=CC(O)(Cl)C=CN + hydrogen chloride (Cl): chlorination of a saturated carbon, -139
C=CC(O)C=CN + 1,3-butadiene (C=CC=C) = NC=CC(O)C1CC=CCC1: Diels-Alder reaction with 1,3-butadiene, -170
C=CC(O)C=CN + 1,3-butadiene (C=CC=C) = C=CC(O)C1CC=CCC1N: Diels-Alder reaction with 1,3-butadiene, -158
C=CC(O)C=CN + water (O) = NC=CC(O)CCO: addition of water to the C=C bond, -50
C=CC(O)C=CN + hydrogen chloride (Cl) = C=CC(O)CC(N)Cl: addition of hydrogen chloride to the C=C bond, -74
C=CC(O)C=CN = C=CC(=O)C=CN + hydrogen ([H][H]): loss of hydrogen from the alcohol, 8
C=CC(O)C=CN + hydrogen ([H][H]) = CCC(O)C=CN: hydrogenation of the C=C bond, -134
CC(=O)c1ccc(N(C)C)s1 + hydrogen ([H][H]) = CC(O)c1ccc(N(C)C)s1: hydrogenation of the C=O bond, -37
CC(=O)c1ccc(N(C)C)s1 + chlorine (ClCl) = CC(=O)c1ccc(N(C)CCl)s1 + hydrogen chloride (Cl): chlorination of a saturated carbon, -132
CC(=O)c1ccc(N(C)C)s1 + nitric acid (O[N+](=O)[O-]) = CC(=O)c1cc([N+](=O)[O-])c(N(C)C)s1 + water (O): nitration of the aromatic ring with nitric acid, -112
CC(=O)c1ccc(N(C)C)s1 + chlorine (ClCl) = CC(=O)c1cc(Cl)c(N(C)C)s1 + hydrogen chloride (Cl): chlorination of the aromatic ring, -108
CC(=O)c1ccc(N(C)C)s1 + methanol (CO) = COC(C)(O)c1ccc(N(C)C)s1: addition of methanol to the carbonyl group, -13
CC(=O)c1ccc(N(C)C)s1 + chlorine (ClCl) = CN(C)c1ccc(C(=O)CCl)s1 + hydrogen chloride (Cl): chlorination of a saturated carbon, -103
CC(=O)c1ccc(N(C)C)s1 + nitric acid (O[N+](=O)[O-]) = CC(=O)c1sc(N(C)C)cc1[N+](=O)[O-] + water (O): nitration of the aromatic ring with nitric acid, -99
CC(=O)c1ccc(N(C)C)s1 + methylamine (CN) = CN=C(C)c1ccc(N(C)C)s1 + water (O): imine formation with methylamine, 3
CCC=CC(=O)CC#N + hydrogen bromide (Br) = CCCC(Br)C(=O)CC#N: addition of hydrogen bromide to the C=C bond, -54
CCC=CC(=O)CC#N + hydrogen bromide (Br) = CCC(Br)CC(=O)CC#N: addition of hydrogen bromide to the C=C bond, -65
CCC=CC(=O)CC#N + water (O) = CCC(O)CC(=O)CC#N: addition of water to the C=C bond, -45
CCC=CC(=O)CC#N + methylamine (CN) = CCC=CC(CC#N)=NC + water (O): imine formation with methylamine, -8
CCC=CC(=O)CC#N + hydrogen ([H][H]) = CCCCC(=O)CC#N: hydrogenation of the C=C bond, -113
CCC=CC(=O)CC#N + water (O) = CCCC(O)C(=O)CC#N: addition of water to the C=C bond, -36
CCC=CC(=O)CC#N + chlorine (ClCl) = CC(Cl)C=CC(=O)CC#N + hydrogen chloride (Cl): chlorination of a saturated carbon, -123
CCC=CC(=O)CC#N + hydrogen chloride (Cl) = CCCC(Cl)C(=O)CC#N: addition of hydrogen chloride to the C=C bond, -44
O=c1cc(CF)cc[nH]1 + chlorine (ClCl) = O=c1[nH]ccc(CF)c1Cl + hydrogen chloride (Cl): chlorination of the aromatic ring, -116
O=c1cc(CF)cc[nH]1 + nitric acid (O[N+](=O)[O-]) = O=c1cc(CF)cc([N+](=O)[O-])[nH]1 + water (O): nitration of the aromatic ring with nitric acid, -113
O=c1cc(CF)cc[nH]1 + chlorine (ClCl) = O=c1cc(CF)cc(Cl)[nH]1 + hydrogen chloride (Cl): chlorination of the aromatic ring, -116
O=c1cc(CF)cc[nH]1 + nitric acid (O[N+](=O)[O-]) = O=c1[nH]ccc(CF)c1[N+](=O)[O-] + water (O): nitration of the aromatic ring with nitric acid, -96
O=c1cc(CF)cc[nH]1 + methane (C) = fluoromethane (CF) + Cc1cc[nH]c(=O)c1: exchange of groups with methane, 12
O=c1cc(CF)cc[nH]1 + chlorine (ClCl) = O=c1cc(C(F)Cl)cc[nH]1 + hydrogen chloride (Cl): chlorination of a saturated carbon, -125
C#Cc1cccc(C(=O)NCF)c1 + water (O) = C#Cc1cccc(C(=O)O)c1 + NCF: hydrolysis of the C(=O)-N bond, 0
C#Cc1cccc(C(=O)NCF)c1 + chlorine (ClCl) = C#Cc1cccc(C(=O)NCF)c1Cl + hydrogen chloride (Cl): chlorination of the aromatic ring, -101
C#Cc1cccc(C(=O)NCF)c1 + hydrogen ([H][H]) = C=Cc1cccc(C(=O)NCF)c1: hydrogenation of the C#C bond to C=C, -165
C#Cc1cccc(C(=O)NCF)c1 + methane (C) = acetylene (C#C) + Cc1cccc(C(=O)NCF)c1: exchange of groups with methane, 30
C#Cc1cccc(C(=O)NCF)c1 + nitric acid (O[N+](=O)[O-]) = C#Cc1cc(C(=O)NCF)ccc1[N+](=O)[O-] + water (O): nitration of the aromatic ring with nitric acid, -92
C#Cc1cccc(C(=O)NCF)c1 + chlorine (ClCl) = C#Cc1cccc(C(=O)NC(F)Cl)c1 + hydrogen chloride (Cl): chlorination of a saturated carbon, -123
C#Cc1cccc(C(=O)NCF)c1 + methane (C) = C#Cc1cccc(C)c1 + O=CNCF: exchange of groups with methane, 34
C#Cc1cccc(C(=O)NCF)c1 + nitric acid (O[N+](=O)[O-]) = C#Cc1cccc(C(=O)NCF)c1[N+](=O)[O-] + water (O): nitration of the aromatic ring with nitric acid, -94
COc1ccc(CC(O)[Si](C)(C)C)cc1 + nitric acid (O[N+](=O)[O-]) = COc1ccc(CC(O)[Si](C)(C)C)cc1[N+](=O)[O-] + water (O): nitration of the aromatic ring with nitric acid, -104
COc1ccc(CC(O)[Si](C)(C)C)cc1 + chlorine (ClCl) = COc1ccc(CC(O)[Si](C)(C)C)c(Cl)c1 + hydrogen chloride (Cl): chlorination of the aromatic ring, -125
COc1ccc(CC(O)[Si](C)(C)C)cc1 + chlorine (ClCl) = COc1ccc(C(Cl)C(O)[Si](C)(C)C)cc1 + hydrogen chloride (Cl): chlorination of a saturated carbon, -135
COc1ccc(CC(O)[Si](C)(C)C)cc1 + chlorine (ClCl) = COc1ccc(CC(O)[Si](C)(C)C)cc1Cl + hydrogen chloride (Cl): chlorination of the aromatic ring, -110
COc1ccc(CC(O)[Si](C)(C)C)cc1 = COc1ccc(CC(=O)[Si](C)(C)C)cc1 + hydrogen ([H][H]): loss of hydrogen from the alcohol, 72
COc1ccc(CC(O)[Si](C)(C)C)cc1 + nitric acid (O[N+](=O)[O-]) = COc1ccc(CC(O)[Si](C)(C)C)c([N+](=O)[O-])c1 + water (O): nitration of the aromatic ring with nitric acid, -117
COc1ccc(CC(O)[Si](C)(C)C)cc1 + methane (C) = CC(O)[Si](C)(C)C + COc1ccc(C)cc1: exchange of groups with methane, 21
COc1ccc(CC(O)[Si](C)(C)C)cc1 + methane (C) = CCc1ccc(OC)cc1 + C[Si](C)(C)CO: exchange of groups with methane, 31
CC1CN(C=O)CCO1 + chlorine (ClCl) = CC1(Cl)CN(C=O)CCO1 + hydrogen chloride (Cl): chlorination of a saturated carbon, -144
CC1CN(C=O)CCO1 + hydrogen peroxide (OO) = CC1CN(C(=O)O)CCO1 + water (O): oxidation of the C(=O)-H group with hydrogen peroxide, -344
CC1CN(C=O)CCO1 + chlorine (ClCl) = CC1CN(C=O)CC(Cl)O1 + hydrogen chloride (Cl): chlorination of a saturated carbon, -138
FC(F)(F)CC=CCBr + hydrogen ([H][H]) = FC(F)(F)CCCCBr: hydrogenation of the C=C bond, -123
FC(F)(F)CC=CCBr + hydrogen bromide (Br) = FC(F)(F)CC(Br)CCBr: addition of hydrogen bromide to the C=C bond, -66
FC(F)(F)CC=CCBr + methane (C) = CCC=CCBr + fluoroform (FC(F)F): exchange of groups with methane, 37
FC(F)(F)CC=CCBr + hydrogen chloride (Cl) = FC(F)(F)CCC(Cl)CBr: addition of hydrogen chloride to the C=C bond, -65
FC(F)(F)CC=CCBr + water (O) = OC(CBr)CCC(F)(F)F: addition of water to the C=C bond, -53
FC(F)(F)CC=CCBr + hydrogen chloride (Cl) = FC(F)(F)CC(Cl)CCBr: addition of hydrogen chloride to the C=C bond, -59
FC(F)(F)CC=CCBr + bromine (BrBr) = FC(F)(F)CC(Br)C(Br)CBr: addition of bromine to the C=C bond, -107
FC(F)(F)CC=CCBr + chlorine (ClCl) = FC(F)(F)C(Cl)C=CCBr + hydrogen chloride (Cl): chlorination of a saturated carbon, -101
NCc1ccc2ccc(F)nc2c1 + chlorine (ClCl) = NCc1ccc2c(Cl)cc(F)nc2c1 + hydrogen chloride (Cl): chlorination of the aromatic ring, -120
NCc1ccc2ccc(F)nc2c1 + nitric acid (O[N+](=O)[O-]) = NCc1ccc2cc([N+](=O)[O-])c(F)nc2c1 + water (O): nitration of the aromatic ring with nitric acid, -93
NCc1ccc2ccc(F)nc2c1 + chlorine (ClCl) = NCc1cc(Cl)c2ccc(F)nc2c1 + hydrogen chloride (Cl): chlorination of the aromatic ring, -122
NCc1ccc2ccc(F)nc2c1 + chlorine (ClCl) = NC(Cl)c1ccc2ccc(F)nc2c1 + hydrogen chloride (Cl): chlorination of a saturated carbon, -141
NCc1ccc2ccc(F)nc2c1 + methane (C) = methylamine (CN) + Cc1ccc2ccc(F)nc2c1: exchange of groups with methane, 17
NCc1ccc2ccc(F)nc2c1 + nitric acid (O[N+](=O)[O-]) = NCc1cc([N+](=O)[O-])c2ccc(F)nc2c1 + water (O): nitration of the aromatic ring with nitric acid, -112
CCCC(=O)OCOC + water (O) = CCCC(=O)O + COCO: hydrolysis of the C(=O)-O bond, 4
CCCC(=O)OCOC + methane (C) = butane (CCCC) + COCOC=O: exchange of groups with methane, 45
CCCC(=O)OCOC + chlorine (ClCl) = CCCC(=O)OC(Cl)OC + hydrogen chloride (Cl): chlorination of a saturated carbon, -132
CCCC(=O)OCOC + chlorine (ClCl) = COCOC(=O)CC(C)Cl + hydrogen chloride (Cl): chlorination of a saturated carbon, -127
CCCC(=O)OCOC + methane (C) = ethane (CC) + CCC(=O)OCOC: exchange of groups with methane, 11